Computed conformers of N#Cc1ccc(NN)c(Cl)c1 (isolated molecules, atoms numbered as in the SMILES, hydrogens last, ±0.1 kcal/mol)

conformer: shape | energy above the lowest (kcal/mol)
1: C5-C6-N7-N8 -18°; C6-N7-N8-H15 -99° | 0.00
2: C5-C6-N7-N8 20°; C6-N7-N8-H15 40° | 0.07
3: C5-C6-N7-N8 -126°; C6-N7-N8-H15 28° | 4.01
4: C5-C6-N7-N8 -124°; C6-N7-N8-H15 94° | 6.25